Computed heats of reaction (isolated molecules, 298.15 K, ±0.8 kcal/mol)

reaction                                                                                            type                                       reaction enthalpy (kcal/mol)  ΔG (kcal/mol)
CC(C)C1CN(N(C)C)CCO1 + chlorine (ClCl) ⇌ CN(C)N1CCOC(C(C)(C)Cl)C1 + hydrogen chloride (Cl)          chlorination of a saturated carbon         -32.4                         -31.3
CC(C)C1CN(S(C)(=O)=O)CCO1 + chlorine (ClCl) ⇌ CC(C)C1CN(S(=O)(=O)CCl)CCO1 + hydrogen chloride (Cl)  chlorination of a saturated carbon         -22.6                         -21.8
CC(C)C1CN(S)CCO1 + chlorine (ClCl) ⇌ CC(C)C1(Cl)CN(S)CCO1 + hydrogen chloride (Cl)                  chlorination of a saturated carbon         -32.6                         -31.5
CC(C)C1CN(c2ccccc2)CCO1 + chlorine (ClCl) ⇌ CC(C)C1CN(c2ccccc2Cl)CCO1 + hydrogen chloride (Cl)      chlorination of the aromatic ring          -27.9                         -27.0
CC(C)N1CCOC(C(=O)O)C1 + methylamine (CN) ⇌ CNC(=O)C1CN(C(C)C)CCO1 + water (O)                       condensation of the acid with methylamine  -10.0                         -9.4
CC(C)N1CCOC(C(C)(C)C)C1 + chlorine (ClCl) ⇌ CC(C)N1CCOC(Cl)(C(C)(C)C)C1 + hydrogen chloride (Cl)    chlorination of a saturated carbon         -32.8                         -31.8
CC(C)N1CCOC(C(F)(F)F)C1 + methane (C) ⇌ ethane (CC) + CCN1CCOC(C(F)(F)F)C1                          exchange of groups with methane            3.6                           2.5
CC(C)N1CCOC(C2CC2)C1 + chlorine (ClCl) ⇌ CC(C)N1CC(C2CC2)OCC1Cl + hydrogen chloride (Cl)            chlorination of a saturated carbon         -35.3                         -34.5
CC(C)N1CCOC(CO)C1 ⇌ CC(C)N1CCOC(C=O)C1 + hydrogen ([H][H])                                          loss of hydrogen from the alcohol          20.2                          11.0
CC(C)N1CCOC(F)C1 + chlorine (ClCl) ⇌ CC(C)N1CCOC(F)(Cl)C1 + hydrogen chloride (Cl)                  chlorination of a saturated carbon         -31.9                         -31.0
CC(C)N1CCOC(O)C1 ⇌ CC(C)N1CCOC(=O)C1 + hydrogen ([H][H])                                            loss of hydrogen from the alcohol          9.3                           -0.3
CC(C)N1CCOC(S(C)(=O)=O)C1 + methane (C) ⇌ ethane (CC) + CCN1CCOC(S(C)(=O)=O)C1                      exchange of groups with methane            3.7                           2.6